## Geometry and vibrations of C1CNC[C@H](CCC[C@H]2CCC[C@H]3CCCC[C@H]3C2)C1, C19H35N (calculated, isolated molecules, Å, at the energy minimum)

Vibrational wavenumbers, cm⁻¹: 16, 26, 39, 51, 86, 104, 128, 145, 186, 202, 217, 239, 244, 263, 290, 304, 334, 341, 357, 377, 389, 410, 432, 446, 459, 470, 492, 504, 538, 549, 577, 581, 730, 742, 776, 778, 804, 819, 847, 863, 868, 876, 877, 891, 894, 913, 936, 945, 958, 971, 980, 993, 999, 1004, 1024, 1036, 1053, 1061, 1070, 1091, 1105, 1107, 1108, 1120, 1125, 1131, 1137, 1142, 1151, 1158, 1162, 1182, 1201, 1208, 1223, 1239, 1248, 1256, 1266, 1268, 1281, 1292, 1306, 1313, 1314, 1321, 1324, 1334, 1340, 1349, 1351, 1363, 1367, 1368, 1371, 1378, 1381, 1385, 1385, 1388, 1391, 1393, 1396, 1402, 1404, 1406, 1410, 1417, 1479, 1481, 1484, 1486, 1488, 1489, 1492, 1495, 1495, 1496, 1499, 1503, 1504, 1508, 1510, 1517, 2986, 2990, 2992, 3001, 3004, 3004, 3006, 3009, 3012, 3012, 3013, 3015, 3015, 3017, 3023, 3024, 3029, 3035, 3039, 3044, 3048, 3055, 3057, 3061, 3064, 3066, 3068, 3068, 3069, 3072, 3078, 3078, 3088, 3091, 3503
Zero-point energy: 14.130 eV
Entropy at 298.15 K (vibrations below 60 cm^-1 counted as 60): 590.9 J/(mol K)
Rotational constants (GHz): 0.645, 0.139, 0.132

55
C1CNC[C@H](CCC[C@H]2CCC[C@H]3CCCC[C@H]3C2)C1
H -1.9089 2.5440 0.1398
H -1.5362 -5.4462 2.8105
H -0.9365 3.4303 -3.1485
H 1.9455 3.9546 -1.7411
C -0.8214 -2.3916 1.7469
N -1.5744 -4.6439 0.9052
H 3.8875 3.6796 -3.0550
C 0.7725 2.3417 -2.5214
C 0.4269 -1.5292 1.9059
H 1.1400 -2.0683 2.5377
H -1.5378 -1.8716 1.0985
C -1.5103 -2.6787 3.0792
C -0.4637 -3.7122 1.0626
H -1.8441 -1.7515 3.5478
H -0.7787 -3.1315 3.7584
H 1.1444 0.3770 2.5653
C 2.8411 1.3628 -1.4303
H -0.5378 -0.1363 -0.2029
C -1.6847 1.8609 -1.8754
H 0.9088 -1.4233 0.9289
H 3.0059 0.8283 -3.4951
H 1.0038 0.3382 -1.7801
H 0.7091 2.6040 0.2077
C 1.7652 3.4856 -2.7128
C -0.5812 0.8649 0.2431
C -2.2418 -4.9003 2.1773
C -0.8280 0.7088 1.7466
H -3.1301 -3.8831 3.8635
H -0.8580 1.7050 2.1992
H 0.3068 -4.2174 1.6554
C -0.6228 2.8955 -2.2489
C 3.4250 1.5771 -2.8184
C 1.3038 1.3424 -1.4609
H 1.3265 4.2583 -3.3467
H -0.1534 -0.2488 3.5384
H -1.8270 0.2856 1.8867
H -1.5030 0.9276 -2.4177
C 0.1877 -0.1451 2.5063
H -0.5684 3.6503 -1.4576
H 3.2020 0.4331 -0.9865
H 1.5050 1.1129 0.6406
H -0.0318 -3.5191 0.0787
H 3.1780 2.1701 -0.7719
H 4.5043 1.4250 -2.8173
H 0.7178 1.7984 -3.4719
H -2.2450 -4.2527 0.2539
C 0.7638 1.5378 -0.0404
C -1.7726 1.5877 -0.3779
H -2.6707 0.9982 -0.1729
H -2.6599 2.2212 -2.2083
C -2.6869 -3.6320 2.8976
H -3.0882 -5.5626 1.9958
H -3.4648 -3.1408 2.3049
C 3.0838 2.9893 -3.3167
H 3.0131 2.9900 -4.4055